Heats of reaction, computed (gas phase, 298.15 K, from a machine-learned potential, ±3 kJ/mol)

reaction,ΔH (kJ/mol),Gibbs energy of reaction (kJ/mol),log10 K
ONc1cc(S)co1 + O[N+](=O)[O-] ⇌ O=[N+]([O-])c1c(S)coc1NO + O,-123.7,-115.7,20.3
ONc1cc(S)co1 + ClCl ⇌ ONc1cc(S)c(Cl)o1 + Cl,-106.3,-105.1,18.4
ONc1cc(S)co1 + O[N+](=O)[O-] ⇌ O=[N+]([O-])c1oc(NO)cc1S + O,-118.1,-109.2,19.1
ONc1cc(S)co1 + ClCl ⇌ ONc1occ(S)c1Cl + Cl,-108.4,-107.3,18.8
ONc1cc[nH]c1 + O[N+](=O)[O-] ⇌ O=[N+]([O-])c1cc(NO)c[nH]1 + O,-131.4,-125.2,21.9
ONc1cc[nH]c1 + ClCl ⇌ ONc1c[nH]cc1Cl + Cl,-114.5,-113.1,19.8
ONc1cc[nH]c1 + O[N+](=O)[O-] ⇌ O=[N+]([O-])c1c[nH]cc1NO + O,-136.5,-128.7,22.6
ONc1cc[nH]c1 + ClCl ⇌ ONc1cc[nH]c1Cl + Cl,-110.9,-109.8,19.2
ONc1cccc(O)c1 + O[N+](=O)[O-] ⇌ O=[N+]([O-])c1ccc(NO)cc1O + O,-148.9,-139.9,24.5
ONc1cccc(O)c1 + O[N+](=O)[O-] ⇌ O=[N+]([O-])c1c(O)cccc1NO + O,-135.1,-125.1,21.9
ONc1cccc(O)c1 + ClCl ⇌ ONc1cc(O)ccc1Cl + Cl,-122.9,-120.1,21.0
ONc1cccc(O)c1 + ClCl ⇌ ONc1cc(O)cc(Cl)c1 + Cl,-122.5,-120.5,21.1